Bonds broken and formed, computed (gas phase, 298.15 K, bond dissociation enthalpies in kcal/mol, from a machine-learned potential, ±0.4 kcal/mol)

OCSCBr + C (methane) -> CCBr (bromoethane) + OCS
Broken: C-S in OCSCBr 73.4, C-H in C (methane) 104.7
Formed: C-C in CCBr (bromoethane) 90.3, S-H in OCS 87.3
ΔH = 178.1 - 177.6 = 0.5 kcal/mol